Calculated bond strengths of CN(C)c1cocc1CO (gas phase, 298.15 K, ±2 kJ/mol)

{"bond": "C-N", "radicals_formed": "methyl radical, [CH3] + C[N]c1cocc1CO", "bond_dissociation_enthalpy_kj_per_mol": 279}
{"bond": "C-N", "radicals_formed": "C[N]C + OCc1[c]coc1", "bond_dissociation_enthalpy_kj_per_mol": 424}
{"bond": "C-C", "radicals_formed": "CN(C)c1[c]coc1 + [CH2]O", "bond_dissociation_enthalpy_kj_per_mol": 446}
{"bond": "C-O", "radicals_formed": "[CH2]c1cocc1N(C)C + hydroxyl radical, [OH]", "bond_dissociation_enthalpy_kj_per_mol": 348}
{"bond": "C-H", "radicals_formed": "[CH2]N(C)c1cocc1CO + hydrogen atom, [H]", "bond_dissociation_enthalpy_kj_per_mol": 387}
{"bond": "C-H", "radicals_formed": "CN(C)c1[c]occ1CO + hydrogen atom, [H]", "bond_dissociation_enthalpy_kj_per_mol": 498}
{"bond": "C-H", "radicals_formed": "CN(C)c1co[c]c1CO + hydrogen atom, [H]", "bond_dissociation_enthalpy_kj_per_mol": 500}
{"bond": "C-H", "radicals_formed": "CN(C)c1cocc1[CH]O + hydrogen atom, [H]", "bond_dissociation_enthalpy_kj_per_mol": 351}
{"bond": "O-H", "radicals_formed": "CN(C)c1cocc1C[O] + hydrogen atom, [H]", "bond_dissociation_enthalpy_kj_per_mol": 446}